Conformers, computed (gas phase, atoms numbered as in the SMILES, hydrogens last, from a machine-learned potential, ±0.4 kJ/mol)

CO[C@H]1C[C@H](CN)[C@H](O)[C@@H](CCO)[C@]1(CN)NC(C)=O

conformer	shape	energy above the lowest (kJ/mol)
1	C1-O2-C3-C4 86°; C4-C5-C6-N7 -62°; C5-C6-N7-H30 74°; C5-C8-O9-H33 33°; C8-C10-C11-C12 -82°; O2 on C3 axial; C6 on C5 equatorial; O9 on C8 axial; C11 on C10 axial; C15 on C14 equatorial; N17 on C14 axial; hydrogen bond O9-H···N7 1.87 Å; hydrogen bond N17-H···O9 1.94 Å	0.00
2	C1-O2-C3-C4 81°; C4-C5-C6-N7 -62°; C5-C6-N7-H30 75°; C5-C8-O9-H33 36°; C8-C10-C11-C12 -119°; O2 on C3 axial; C6 on C5 equatorial; O9 on C8 axial; C11 on C10 axial; C15 on C14 equatorial; N17 on C14 axial; hydrogen bond O9-H···N7 1.89 Å; hydrogen bond N16-H···O20 2.02 Å; hydrogen bond N17-H···O9 1.87 Å	4.52
3	C1-O2-C3-C4 84°; C4-C5-C6-N7 -49°; C5-C6-N7-H30 -65°; C5-C8-O9-H33 160°; C8-C10-C11-C12 -66°; O2 on C3 axial; C6 on C5 equatorial; O9 on C8 axial; C11 on C10 axial; C15 on C14 equatorial; N17 on C14 axial; hydrogen bond N7-H···O9 2.23 Å; hydrogen bond N17-H···O9 1.98 Å	22.36
4	C1-O2-C3-C4 85°; C4-C5-C6-N7 174°; C5-C6-N7-H30 60°; C5-C8-O9-H33 53°; C8-C10-C11-C12 -132°; O2 on C3 axial; C6 on C5 equatorial; O9 on C8 axial; C11 on C10 axial; C15 on C14 equatorial; N17 on C14 axial; hydrogen bond N17-H···O9 1.95 Å	22.77
5	C1-O2-C3-C4 75°; C4-C5-C6-N7 -178°; C5-C6-N7-H30 66°; C5-C8-O9-H33 -164°; C8-C10-C11-C12 -51°; O2 on C3 axial; C6 on C5 equatorial; O9 on C8 axial; C11 on C10 axial; C15 on C14 equatorial; N17 on C14 axial; hydrogen bond O9-H···O20 2.10 Å	34.23

CO[C@H]1C[C@H](CN)[C@H]2CNCCC[C@]12B(O)O

conformer	shape	energy above the lowest (kJ/mol)
1	C1-O2-C3-C4 68°; C4-C5-C6-N7 -177°; C5-C6-N7-H27 180°; C13-C14-B15-O16 -25°; C14-B15-O16-H39 -3°	0.00
2	C1-O2-C3-C4 68°; C4-C5-C6-N7 -56°; C5-C6-N7-H27 58°; C13-C14-B15-O16 -25°; C14-B15-O16-H39 -4°	3.13
3	C1-O2-C3-C4 67°; C4-C5-C6-N7 71°; C5-C6-N7-H27 -62°; C13-C14-B15-O16 -26°; C14-B15-O16-H39 -4°	3.18
4	C1-O2-C3-C4 70°; C4-C5-C6-N7 -54°; C5-C6-N7-H27 -77°; C13-C14-B15-O16 166°; C14-B15-O16-H39 -1°	12.11
5	C1-O2-C3-C4 68°; C4-C5-C6-N7 70°; C5-C6-N7-H27 -180°; C13-C14-B15-O16 -12°; C14-B15-O16-H39 -175°	23.18

CO[C@H]1C[C@H](CN)[C@H]2CNCCC[C@@]12B(O)O

conformer	shape	energy above the lowest (kJ/mol)
1	C1-O2-C3-C4 150°; C4-C5-C6-N7 -52°; C5-C6-N7-H27 -71°; C13-C14-B15-O16 -165°; C14-B15-O16-H39 -176°	0.00
2	C1-O2-C3-C4 69°; C4-C5-C6-N7 63°; C5-C6-N7-H27 -178°; C13-C14-B15-O16 -2°; C14-B15-O16-H39 2°	1.01
3	C1-O2-C3-C4 67°; C4-C5-C6-N7 -52°; C5-C6-N7-H27 -69°; C13-C14-B15-O16 16°; C14-B15-O16-H39 175°	11.79
4	C1-O2-C3-C4 166°; C4-C5-C6-N7 -54°; C5-C6-N7-H27 61°; C13-C14-B15-O16 6°; C14-B15-O16-H39 178°	14.20
5	C1-O2-C3-C4 164°; C4-C5-C6-N7 67°; C5-C6-N7-H27 66°; C13-C14-B15-O16 11°; C14-B15-O16-H39 178°	17.96

CO[C@H]1C[C@H](CN)CC[C@@](CO)(OC)C1

conformer	shape	energy above the lowest (kJ/mol)
1	C1-O2-C3-C4 155°; C4-C5-C6-N7 56°; C5-C6-N7-H25 58°; C9-C10-C11-O12 -180°; C10-C11-O12-H33 -56°	0.00
2	C1-O2-C3-C4 154°; C4-C5-C6-N7 169°; C5-C6-N7-H25 -71°; C9-C10-C11-O12 68°; C10-C11-O12-H33 28°; hydrogen bond O12-H···O13 2.08 Å	3.03
3	C1-O2-C3-C4 159°; C4-C5-C6-N7 -57°; C5-C6-N7-H25 -167°; C9-C10-C11-O12 58°; C10-C11-O12-H33 39°; hydrogen bond O12-H···O13 2.23 Å	5.02
4	C1-O2-C3-C4 81°; C4-C5-C6-N7 178°; C5-C6-N7-H25 -54°; C9-C10-C11-O12 168°; C10-C11-O12-H33 -29°; hydrogen bond O12-H···O13 2.14 Å	6.10
5	C1-O2-C3-C4 80°; C4-C5-C6-N7 178°; C5-C6-N7-H25 -66°; C9-C10-C11-O12 57°; C10-C11-O12-H33 39°; hydrogen bond O12-H···O13 2.23 Å	6.44

CO[C@H]1C[C@@H](CN)CC[C@](CO)(OC)C1

conformer	shape	energy above the lowest (kJ/mol)
1	C1-O2-C3-C4 79°; C4-C5-C6-N7 -168°; C5-C6-N7-H25 72°; C9-C10-C11-O12 -66°; C10-C11-O12-H33 -32°; hydrogen bond O12-H···O13 2.15 Å	0.00
2	C1-O2-C3-C4 75°; C4-C5-C6-N7 -62°; C5-C6-N7-H25 -73°; C9-C10-C11-O12 -63°; C10-C11-O12-H33 -50°; hydrogen bond O12-H···O13 2.17 Å	0.85
3	C1-O2-C3-C4 158°; C4-C5-C6-N7 -58°; C5-C6-N7-H25 74°; C9-C10-C11-O12 -64°; C10-C11-O12-H33 -30°; hydrogen bond O12-H···O13 2.19 Å	1.31
4	C1-O2-C3-C4 158°; C4-C5-C6-N7 -58°; C5-C6-N7-H25 -55°; C9-C10-C11-O12 -177°; C10-C11-O12-H33 41°; hydrogen bond O12-H···O13 2.28 Å	1.71
5	C1-O2-C3-C4 80°; C4-C5-C6-N7 -176°; C5-C6-N7-H25 174°; C9-C10-C11-O12 -66°; C10-C11-O12-H33 -34°; hydrogen bond O12-H···O13 2.18 Å	3.95

CO[C@H]1C[C@@H](CO)[C@]2(OC)[C@@H](/C=N\O)[C@H]3[C@@H](C[C@]3(N)[N+](=O)[O-])[C@@H]2N1

conformer	shape	energy above the lowest (kJ/mol)
1	C1-O2-C3-C4 -53°; C4-C5-C6-O7 51°; C5-C6-O7-H34 50°; C5-C8-O9-C10 164°; C8-C11-C12-N13 169°; O2 on C3 equatorial; C6 on C5 equatorial; O9 on C8 axial; C11 on C8 equatorial; C16 on C23 axial; hydrogen bond O7-H···O9 1.97 Å	0.00
2	C1-O2-C3-C4 -53°; C4-C5-C6-O7 59°; C5-C6-O7-H34 64°; C5-C8-O9-C10 79°; C8-C11-C12-N13 175°; O2 on C3 equatorial; C6 on C5 equatorial; O9 on C8 axial; C11 on C8 equatorial; C16 on C23 axial; hydrogen bond O7-H···O9 2.08 Å	7.95
3	C1-O2-C3-C4 -54°; C4-C5-C6-O7 -69°; C5-C6-O7-H34 77°; C5-C8-O9-C10 164°; C8-C11-C12-N13 170°; O2 on C3 equatorial; C6 on C5 equatorial; O9 on C8 axial; C11 on C8 equatorial; C16 on C23 axial	8.49
4	C1-O2-C3-C4 171°; C4-C5-C6-O7 -69°; C5-C6-O7-H34 171°; C5-C8-O9-C10 163°; C8-C11-C12-N13 170°; O2 on C3 equatorial; C6 on C5 equatorial; O9 on C8 axial; C11 on C8 equatorial; C16 on C23 axial	9.76
5	C1-O2-C3-C4 171°; C4-C5-C6-O7 -60°; C5-C6-O7-H34 -70°; C5-C8-O9-C10 70°; C8-C11-C12-N13 175°; O2 on C3 equatorial; C6 on C5 equatorial; O9 on C8 axial; C11 on C8 equatorial; C16 on C23 axial	16.28